**Reaction enthalpies from bond strengths (calculated, gas phase, 298.15 K, bond dissociation enthalpies in kcal/mol, ±0.6 kcal/mol)**

CS(=O)C(O)CC(=O)Cc1ccc(Cl)cc1 + F → Fc1ccc(Cl)cc1 + CC(=O)CC(O)S(C)=O
Broken: C-C in CS(=O)C(O)CC(=O)Cc1ccc(Cl)cc1 97.5, F-H in F 136.3
Formed: C-F in Fc1ccc(Cl)cc1 126.4, C-H in CC(=O)CC(O)S(C)=O 96.4
ΔH = 233.8 - 222.8 = 11.0 kcal/mol